Heats of reaction, calculated (isolated molecules, 298.15 K, ±0.4 to 0.9 kcal/mol):

reaction: type; reaction enthalpy (kcal/mol); Gibbs energy of reaction (kcal/mol)
CSC=CC(C=O)C(C)=O + Br ⇌ CSC(Br)CC(C=O)C(C)=O: addition of hydrogen bromide to the C=C bond; -16.2; -4.5
CSC=CC(C=O)C(C)=O + C=CC=C ⇌ CSC1CC=CCC1C(C=O)C(C)=O: Diels-Alder reaction with 1,3-butadiene; -39.0; -22.7
CSSCc1ccc([N+](=O)[O-])cc1 + O[N+](=O)[O-] ⇌ CSSCc1ccc([N+](=O)[O-])c([N+](=O)[O-])c1 + O: nitration of the aromatic ring with nitric acid; -19.0; -17.3
CSSCc1ccc([N+](=O)[O-])cc1 + C ⇌ CSSC + Cc1ccc([N+](=O)[O-])cc1: exchange of groups with methane; 4.5; 1.2
CC(Cl)C1CO1 ⇌ C=CC1CO1 + Cl: loss of hydrogen chloride; 16.9; 6.3
CC(Cl)C1CO1 + O ⇌ CC(O)C1CO1 + Cl: exchange of chlorine for hydroxyl; 3.5; 4.4